# Conformers of CS(=O)(=O)/C(Cc1ccc(Cl)cc1)=N/O, computed (gas phase, atoms numbered as in the SMILES, hydrogens last, ±0.4 kJ/mol)

conformer: shape | ΔE (kJ/mol)
1: C1-S2-C5-C6 -178°; S2-C5-C6-C7 107°; C5-C6-C7-C8 106°; C5-N14-O15-H25 -180° | 0.00
2: C1-S2-C5-C6 174°; S2-C5-C6-C7 -106°; C5-C6-C7-C8 78°; C5-N14-O15-H25 180° | 0.10
3: C1-S2-C5-C6 -97°; S2-C5-C6-C7 76°; C5-C6-C7-C8 73°; C5-N14-O15-H25 -176° | 3.05
4: C1-S2-C5-C6 -127°; S2-C5-C6-C7 89°; C5-C6-C7-C8 81°; C5-N14-O15-H25 -177° | 4.33